A relaxed molecule: calculated positions (Å); atoms in the order of the SMILES, hydrogens last

CC[C@@H]1CC[C@@H](C=O)CC1

atom x y z
C1 -0.817 2.488 2.072
C2 -0.918 2.088 0.606
C3 -0.049 0.894 0.218
C4 -0.097 0.659 -1.289
C5 0.763 -0.523 -1.721
C6 0.358 -1.784 -0.976
C7 1.190 -2.980 -1.347
O8 2.080 -2.978 -2.163
C9 0.410 -1.571 0.540
C10 -0.452 -0.383 0.954
H11 0.219 2.684 2.350
H12 -1.197 1.709 2.731
H13 -1.391 3.393 2.268
H14 -0.632 2.937 -0.018
H15 -1.958 1.859 0.357
H16 0.989 1.124 0.491
H17 0.219 1.563 -1.813
H18 -1.138 0.477 -1.579
H19 0.691 -0.685 -2.797
H20 1.814 -0.314 -1.510
H21 -0.678 -2.046 -1.233
H22 0.945 -3.908 -0.796
H23 1.448 -1.385 0.834
H24 0.087 -2.475 1.061
H25 -0.382 -0.242 2.033
H26 -1.501 -0.600 0.727

Double bond: C7=O8

Angles: C1–C2–C3 114°, C2–C3–C4 111°, C2–C3–C10 112°, C4–C3–C10 110°, C3–C4–C5 112°, C4–C5–C6 111°, C5–C6–C7 113°, C5–C6–C9 111°, C7–C6–C9 110°, C6–C7–O8 125°, C6–C9–C10 111°, C3–C10–C9 112°